# Calculated electron affinities of radicals (isolated molecules, 298.15 K, ±0.03 eV)

radical,anion,electron affinity (eV)
[CH2]C(=O)c1cc(N(C)C)ccc1C1CC1,[CH2-]C(=O)c1cc(N(C)C)ccc1C1CC1,2.031
[CH2]C(=O)Nc1ccccc1C(=O)Cc1ccc(C(C)C)cn1,[CH2-]C(=O)Nc1ccccc1C(=O)Cc1ccc(C(C)C)cn1,2.054
[CH2]C(=O)c1ccc(Cc2ccccc2)cc1,[CH2-]C(=O)c1ccc(Cc2ccccc2)cc1,2.102
O=C1OCC[C]1c1ccncc1,O=C1OCC[C-]1c1ccncc1,2.475
CC(=O)Nc1ccccc1C(=O)[CH]c1ccc(C(C)C)cn1,CC(=O)Nc1ccccc1C(=O)[CH-]c1ccc(C(C)C)cn1,2.856
CC(=O)[N]c1ccccc1C(=O)Cc1ccc(C(C)C)cn1,CC(=O)[N-]c1ccccc1C(=O)Cc1ccc(C(C)C)cn1,3.162
O=C([N]c1cccnc1)Nc1cnc(O)c(OC(F)(F)F)n1,O=C([N-]c1cccnc1)Nc1cnc(O)c(OC(F)(F)F)n1,3.387
[O]c1ncc(NC(=O)Nc2cccnc2)nc1OC(F)(F)F,O=C(Nc1cccnc1)Nc1cnc([O-])c(OC(F)(F)F)n1,3.424
O=C([N]c1cnc(O)c(OC(F)(F)F)n1)Nc1cccnc1,O=C([N-]c1cnc(O)c(OC(F)(F)F)n1)Nc1cccnc1,3.541